**Isomers, computed (gas phase, 298.15 K, ±1.3 kJ/mol)**

**C11H15N3**

isomer	relative enthalpy (kJ/mol)
c1ncc2c(n1)C[C@@H]1CCNC[C@H]1C2	0
c1ncc2c(n1)C[C@@H]1CCNC[C@@H]1C2	3

**C13H10N2S**

isomer	relative enthalpy (kJ/mol)
C=C[C@@H](S/C=C\C#N)c1ccc(C#N)cc1	0
C=C[C@@H](S/C=C/C#N)c1ccc(C#N)cc1	1

**C7H12OS**

isomer	relative enthalpy (kJ/mol)
C=C[C@@H](S)OC/C=C/C	0
C=C[C@@H](C(=C)C)[S@](C)=O	17
C=CC[C@@H](C=C)[S@](C)=O	27
C=CS[C@@H](C=C)COC	29
C=C[C@@H](C1CC1)[S@](C)=O	52

**C18H21N5O**

isomer	relative enthalpy (kJ/mol)
Cc1ccc2c(/C(=N/O)Nc3c[nH]nn3)cc(C(C)(C)C)cc2c1	0
Cc1ccc2c(/C(=N\O)Nc3c[nH]nn3)cc(C(C)(C)C)cc2c1	9